**Calculated enthalpies of isomers (isolated molecules, 298.15 K)**

C4H8N2O2 (±0.18 kcal/mol):

isomer                relative enthalpy (kcal/mol)
CCC/N=C\[N+](=O)[O-]  1.2
CCC/N=C/[N+](=O)[O-]  0.0

C9H9N9O2 (±0.9 kcal/mol):

isomer                                        relative enthalpy (kcal/mol)
NNc1nn[nH]c1N[C@@H]1COc2nc3onnc3cc21          20.8
N#Cc1n[nH]c(C[C@@H](/C=N/OC=O)Cc2nn[nH]n2)n1  0.0

C7H10O2 (±0.19 kcal/mol):

isomer         relative enthalpy (kcal/mol)
C#C/C=C\OCCOC  0.6
C#C/C=C/OCCOC  0.0